# Computed geometry (isolated molecules, Å, at the energy minimum)

## FC(F)(F)CC[C@@H](Br)OC(F)(F)F, C5H5BrF6O

Rotational constants (GHz): 0.767, 0.311, 0.246

18
FC(F)(F)CC[C@@H](Br)OC(F)(F)F
F 3.3736 1.5813 -0.1818
C 2.6788 0.4577 -0.3786
F 3.3847 -0.5466 0.1594
F 2.6386 0.2415 -1.7009
C 1.3025 0.5555 0.2158
C 0.5160 -0.7301 0.0100
C -0.8999 -0.6500 0.5279
Br -0.9221 -0.4321 2.4710
O -1.5399 0.4431 -0.0951
C -2.8531 0.2860 -0.3771
F -3.0561 -0.7272 -1.2240
F -3.5850 0.0409 0.7038
F -3.2756 1.3971 -0.9406
H 1.4197 0.7767 1.2749
H 0.8030 1.3983 -0.2579
H 1.0112 -1.5646 0.5034
H 0.4491 -0.9573 -1.0555
H -1.4455 -1.5702 0.3453

## FC(F)(F)O[C@@H](Br)CCC1CCC1, C8H12BrF3O

Rotational constants (GHz): 0.733, 0.299, 0.230

25
FC(F)(F)O[C@@H](Br)CCC1CCC1
F 3.3683 -2.8575 -1.6893
C 2.4469 -2.7081 -0.7422
F 2.0667 -3.8977 -0.3227
F 3.0375 -2.0694 0.2749
O 1.3509 -2.0527 -1.1742
C 1.5662 -0.7620 -1.7097
Br 1.6859 -0.8674 -3.6575
C 0.4136 0.1211 -1.3074
C 0.3606 0.3486 0.1996
C -0.7882 1.2591 0.5751
C -2.2341 0.7495 0.3665
C -2.6244 1.4669 1.6772
C -1.1303 1.4613 2.0678
H 2.5265 -0.3695 -1.3863
H -0.5106 -0.3407 -1.6585
H 0.5221 1.0716 -1.8306
H 0.2417 -0.6087 0.7115
H 1.3059 0.7798 0.5426
H -0.6709 2.2320 0.0908
H -2.2748 -0.3347 0.4847
H -2.7539 1.0280 -0.5478
H -2.9772 2.4781 1.4820
H -3.3259 0.9677 2.3406
H -0.8778 0.5688 2.6417
H -0.7246 2.3359 2.5715